Distorted molecules, computed positions (Å) and forces (eV/Å, ±0.009). Atoms in the order of the SMILES, hydrogens last

CC[C@H](O)/C=C/C(=O)NC(C)=O

Energy above the relaxed shape: 7.312 eV

| atom | x (Å) | y (Å) | z (Å) | Fx (eV/Å) | Fy (eV/Å) | Fz (eV/Å) |
| --- | --- | --- | --- | --- | --- | --- |
| C1 | -3.461 | 2.858 | -0.335 | 7.425 | -2.463 | -7.527 |
| C2 | -2.243 | 1.932 | 0.333 | -3.256 | 0.951 | -9.369 |
| C3 | -1.174 | 1.763 | -0.732 | -1.236 | -10.434 | 3.130 |
| O4 | -1.671 | 0.889 | -1.804 | -2.574 | 3.286 | -1.056 |
| C5 | 0.113 | 0.800 | -0.156 | -7.928 | 23.400 | 6.701 |
| C6 | 0.295 | -0.254 | -0.476 | 4.581 | -21.154 | -5.305 |
| C7 | 1.371 | -0.944 | 0.406 | 2.781 | -2.742 | -0.922 |
| O8 | 2.097 | -0.546 | 1.304 | -2.141 | 1.095 | -0.726 |
| N9 | 1.719 | -2.234 | -0.133 | -3.916 | -0.680 | -3.607 |
| C10 | 2.622 | -3.232 | 0.139 | 3.068 | 3.192 | 3.704 |
| C11 | 3.636 | -2.820 | 1.279 | -4.964 | -2.912 | 2.927 |
| O12 | 2.776 | -4.270 | -0.407 | -1.018 | -1.499 | -1.548 |
| H13 | -3.901 | 2.303 | -1.216 | -0.207 | 0.296 | 1.620 |
| H14 | -3.078 | 3.794 | -0.879 | -0.056 | -1.132 | 1.118 |
| H15 | -3.991 | 3.126 | 0.375 | -5.782 | 2.250 | 6.175 |
| H16 | -2.773 | 1.175 | 0.764 | -0.883 | -3.340 | -0.084 |
| H17 | -1.941 | 2.328 | 1.108 | 3.544 | 4.980 | 7.317 |
| H18 | -0.696 | 2.458 | -1.154 | 2.819 | 6.453 | -2.657 |
| H19 | -2.403 | 1.508 | -2.254 | 2.405 | -2.404 | 1.219 |
| H20 | 0.411 | 1.247 | 0.791 | 0.860 | -0.043 | -0.343 |
| H21 | -0.254 | -0.767 | -1.311 | 0.973 | 0.249 | 0.917 |
| H22 | 1.079 | -2.540 | -0.954 | 1.384 | 0.750 | 1.857 |
| H23 | 4.035 | -1.867 | 1.209 | 1.459 | 1.272 | -0.459 |
| H24 | 2.890 | -2.643 | 2.320 | 1.955 | -0.579 | -2.837 |
| H25 | 4.132 | -3.784 | 1.501 | 0.705 | 1.210 | -0.245 |

O=C(/C=C\CCO)OCCl

Energy above the relaxed shape: 1.311 eV

| atom | x (Å) | y (Å) | z (Å) | Fx (eV/Å) | Fy (eV/Å) | Fz (eV/Å) |
| --- | --- | --- | --- | --- | --- | --- |
| O1 | 0.226 | -0.621 | 1.090 | -0.941 | -2.001 | -3.603 |
| C2 | 0.089 | -1.274 | 0.004 | 1.041 | 2.847 | 2.964 |
| C3 | -0.378 | -0.750 | -1.313 | -1.215 | 4.048 | 5.596 |
| C4 | -0.985 | 0.477 | -1.385 | -0.077 | -0.860 | -1.380 |
| C5 | -1.258 | 1.487 | -0.276 | 4.140 | -0.463 | -4.067 |
| C6 | 0.000 | 2.355 | -0.142 | 1.755 | -1.544 | -2.004 |
| O7 | -0.088 | 3.319 | 0.781 | -0.513 | 2.775 | 0.990 |
| O8 | 0.528 | -2.543 | -0.070 | -1.185 | 0.274 | -0.935 |
| C9 | 0.984 | -3.083 | 1.095 | 2.739 | -1.046 | -0.931 |
| Cl10 | 2.775 | -2.732 | 1.220 | -0.162 | -0.002 | 0.094 |
| H11 | -0.215 | -1.337 | -2.072 | 0.659 | -2.899 | -4.167 |
| H12 | -1.301 | 0.741 | -2.439 | 0.355 | -0.038 | 1.364 |
| H13 | -1.988 | 2.114 | -0.575 | -2.773 | 1.803 | -0.600 |
| H14 | -1.367 | 1.011 | 0.576 | -1.052 | -2.118 | 4.145 |
| H15 | 0.934 | 1.759 | 0.014 | -0.881 | -0.126 | -0.088 |
| H16 | 0.195 | 2.904 | -1.066 | -0.228 | -0.257 | -0.275 |
| H17 | -0.177 | 2.974 | 1.642 | -0.089 | -0.674 | 1.328 |
| H18 | 0.616 | -2.684 | 1.981 | -1.128 | 0.504 | 1.187 |
| H19 | 0.984 | -4.149 | 0.950 | -0.446 | -0.223 | 0.382 |

NCOC(=O)OCB(O)O

Energy above the relaxed shape: 0.303 eV

| atom | x (Å) | y (Å) | z (Å) | Fx (eV/Å) | Fy (eV/Å) | Fz (eV/Å) |
| --- | --- | --- | --- | --- | --- | --- |
| N1 | -0.655 | 3.441 | -0.793 | 1.673 | 0.208 | 0.146 |
| C2 | -1.451 | 2.364 | -1.163 | -0.370 | -0.959 | -2.538 |
| O3 | -0.787 | 1.017 | -1.213 | 0.259 | 0.750 | 0.115 |
| C4 | -0.489 | 0.570 | -0.012 | -0.197 | -2.304 | -0.096 |
| O5 | -0.800 | 1.053 | 1.038 | 0.285 | 0.513 | 0.496 |
| O6 | 0.104 | -0.668 | -0.141 | -0.605 | 1.499 | -1.119 |
| C7 | 0.454 | -1.338 | 1.061 | 1.242 | 1.683 | 0.064 |
| B8 | 1.187 | -2.644 | 0.674 | -0.293 | -1.460 | -0.144 |
| O9 | 1.586 | -3.488 | 1.671 | -0.242 | 1.079 | 0.191 |
| O10 | 1.292 | -3.051 | -0.623 | 0.308 | 0.130 | 0.095 |
| H11 | -0.351 | 3.307 | 0.166 | -0.131 | 0.255 | -0.002 |
| H12 | 0.209 | 3.525 | -1.363 | -1.095 | -0.101 | 0.407 |
| H13 | -2.301 | 2.252 | -0.517 | -0.272 | 0.046 | 0.253 |
| H14 | -1.757 | 2.435 | -2.250 | 0.185 | 0.112 | 1.378 |
| H15 | -0.396 | -1.427 | 1.671 | -1.189 | -0.547 | 0.792 |
| H16 | 1.096 | -0.643 | 1.614 | 0.182 | -0.307 | 0.172 |
| H17 | 2.002 | -4.279 | 1.366 | 0.304 | -0.629 | -0.377 |
| H18 | 0.971 | -2.398 | -1.251 | -0.046 | 0.032 | 0.165 |

N=C(CCO)CCO

Energy above the relaxed shape: 0.288 eV

| atom | x (Å) | y (Å) | z (Å) | Fx (eV/Å) | Fy (eV/Å) | Fz (eV/Å) |
| --- | --- | --- | --- | --- | --- | --- |
| N1 | 1.266 | -0.107 | 0.914 | 2.165 | 0.508 | 0.282 |
| C2 | 0.089 | 0.014 | 0.532 | -1.995 | 0.916 | -0.844 |
| C3 | -0.967 | -1.005 | 0.762 | -1.433 | -0.906 | 0.147 |
| C4 | -1.046 | -2.012 | -0.435 | 0.311 | 1.203 | 0.318 |
| O5 | 0.173 | -2.717 | -0.582 | 0.828 | 1.018 | -0.438 |
| C6 | -0.325 | 1.263 | -0.244 | -1.028 | -0.863 | 2.209 |
| C7 | 0.784 | 2.098 | -0.664 | 2.312 | 0.747 | -1.509 |
| O8 | 1.532 | 2.674 | 0.375 | -0.255 | 0.308 | 0.153 |
| H9 | 1.412 | -0.948 | 1.434 | 0.102 | -0.703 | 0.393 |
| H10 | -0.745 | -1.596 | 1.656 | 0.042 | 0.151 | -0.037 |
| H11 | -1.976 | -0.530 | 0.918 | 0.911 | -0.369 | -0.264 |
| H12 | -1.807 | -2.769 | -0.271 | -0.090 | 0.137 | 0.040 |
| H13 | -1.298 | -1.395 | -1.318 | 0.080 | -0.601 | 0.034 |
| H14 | 0.883 | -2.057 | -0.790 | -0.972 | -0.947 | 0.293 |
| H15 | -1.011 | 1.832 | 0.419 | 0.263 | -0.266 | -0.311 |
| H16 | -0.899 | 0.942 | -1.071 | -0.745 | -0.271 | -1.082 |
| H17 | 1.465 | 1.523 | -1.335 | -0.325 | 0.054 | 0.392 |
| H18 | 0.479 | 2.930 | -1.274 | -0.518 | 0.323 | -0.205 |
| H19 | 1.862 | 1.927 | 0.864 | 0.350 | -0.437 | 0.429 |

C=CCO[C@H](C=C)Cc1ccccc1

Energy above the relaxed shape: 0.458 eV

| atom | x (Å) | y (Å) | z (Å) | Fx (eV/Å) | Fy (eV/Å) | Fz (eV/Å) |
| --- | --- | --- | --- | --- | --- | --- |
| C1 | -0.480 | 1.841 | 1.503 | 0.018 | -0.005 | 0.001 |
| C2 | 0.728 | 1.683 | 2.040 | -0.022 | 0.005 | 0.011 |
| C3 | 1.902 | 1.046 | 1.357 | 0.031 | 0.030 | -0.022 |
| O4 | 1.581 | 0.404 | 0.139 | -0.002 | -0.019 | 0.025 |
| C5 | 1.050 | -0.906 | 0.317 | -0.101 | 0.061 | -0.126 |
| C6 | 2.133 | -1.863 | 0.717 | -0.021 | 0.003 | -0.004 |
| C7 | 2.104 | -2.589 | 1.832 | -0.009 | 0.003 | 0.015 |
| C8 | 0.425 | -1.306 | -1.017 | -0.256 | 1.110 | -0.622 |
| C9 | -0.735 | -0.349 | -1.442 | -1.011 | -7.122 | 4.987 |
| C10 | -2.016 | -0.733 | -0.876 | 0.480 | 1.426 | -1.035 |
| C11 | -3.097 | 0.099 | -1.142 | 0.151 | -0.673 | 0.397 |
| C12 | -2.924 | 1.237 | -1.922 | 0.433 | 0.414 | -0.373 |
| C13 | -1.665 | 1.533 | -2.435 | -0.855 | 0.467 | -0.099 |
| C14 | -0.587 | 0.700 | -2.163 | 1.070 | 4.103 | -2.958 |
| H15 | -0.700 | 1.500 | 0.501 | -0.004 | -0.008 | 0.004 |
| H16 | -1.272 | 2.320 | 2.060 | -0.006 | 0.007 | -0.001 |
| H17 | 0.923 | 2.042 | 3.045 | 0.002 | 0.003 | 0.000 |
| H18 | 2.390 | 0.343 | 2.041 | 0.005 | -0.007 | 0.004 |
| H19 | 2.640 | 1.812 | 1.111 | -0.013 | -0.016 | 0.007 |
| H20 | 0.274 | -0.888 | 1.091 | -0.008 | 0.006 | 0.019 |
| H21 | 2.971 | -1.937 | 0.031 | -0.002 | 0.000 | -0.002 |
| H22 | 1.276 | -2.511 | 2.526 | 0.010 | -0.003 | -0.011 |
| H23 | 2.897 | -3.280 | 2.080 | 0.004 | -0.007 | 0.001 |
| H24 | 1.199 | -1.243 | -1.784 | 0.149 | -0.100 | 0.037 |
| H25 | 0.115 | -2.349 | -0.942 | -0.246 | 0.151 | -0.101 |
| H26 | -2.155 | -1.617 | -0.267 | 0.274 | 0.022 | -0.083 |
| H27 | -4.073 | -0.141 | -0.743 | -0.046 | 0.015 | -0.002 |
| H28 | -3.762 | 1.887 | -2.130 | 0.010 | 0.007 | -0.011 |
| H29 | -1.523 | 2.415 | -3.044 | -0.028 | 0.012 | 0.007 |
| H30 | 0.396 | 0.942 | -2.546 | -0.008 | 0.115 | -0.064 |

Cc1ccc(CC(=O)NC[C@H]2CO2)cc1

Energy above the relaxed shape: 6.900 eV

| atom | x (Å) | y (Å) | z (Å) | Fx (eV/Å) | Fy (eV/Å) | Fz (eV/Å) |
| --- | --- | --- | --- | --- | --- | --- |
| C1 | -1.629 | -3.583 | 2.007 | -8.704 | 4.424 | 0.831 |
| C2 | -1.591 | -2.325 | 1.189 | -0.142 | 3.155 | -0.036 |
| C3 | -1.825 | -2.269 | -0.243 | -0.480 | -4.109 | 0.927 |
| C4 | -1.780 | -1.165 | -1.018 | 1.606 | 3.485 | 4.376 |
| C5 | -1.413 | 0.103 | -0.319 | -1.986 | -1.967 | -5.465 |
| C6 | -1.318 | 1.440 | -1.084 | 1.175 | -8.487 | -3.834 |
| C7 | 0.022 | 1.694 | -1.635 | 1.602 | -3.674 | 4.661 |
| O8 | 0.208 | 2.712 | -2.103 | 1.020 | 8.142 | -5.044 |
| N9 | 1.090 | 0.940 | -1.287 | -3.890 | -6.023 | 3.703 |
| C10 | 2.458 | 1.143 | -1.454 | -5.207 | -5.377 | -10.310 |
| C11 | 3.085 | 1.721 | -0.509 | 9.807 | 1.881 | 8.830 |
| C12 | 2.595 | 2.322 | 0.687 | -0.473 | -1.853 | -0.441 |
| O13 | 2.928 | 0.889 | 0.791 | 0.073 | 2.364 | -0.138 |
| C14 | -1.299 | -0.022 | 0.981 | 2.561 | 9.026 | 3.225 |
| C15 | -1.364 | -1.005 | 1.828 | -1.229 | -7.642 | -3.052 |
| H16 | -1.541 | -3.445 | 3.035 | 0.941 | 0.292 | 1.545 |
| H17 | -2.822 | -3.984 | 1.960 | 3.062 | 0.733 | -0.141 |
| H18 | -1.091 | -4.208 | 1.563 | 4.606 | -5.771 | -2.967 |
| H19 | -2.112 | -3.256 | -0.812 | 0.647 | 1.745 | 1.398 |
| H20 | -1.973 | -1.234 | -2.001 | -0.602 | 0.049 | -3.288 |
| H21 | -1.661 | 2.170 | -0.566 | -2.073 | 4.987 | 3.067 |
| H22 | -1.816 | 1.268 | -2.066 | -0.674 | 0.463 | 0.932 |
| H23 | 0.774 | 0.082 | -0.642 | 1.343 | 2.534 | -1.940 |
| H24 | 2.460 | 1.735 | -2.307 | 0.382 | 1.873 | -1.889 |
| H25 | 2.856 | 0.205 | -1.996 | 0.199 | 1.000 | 1.741 |
| H26 | 4.262 | 1.762 | -0.666 | -2.529 | 0.455 | 0.153 |
| H27 | 3.026 | 3.067 | 1.250 | 2.371 | 1.006 | 1.114 |
| H28 | 1.599 | 2.558 | 0.764 | -2.690 | -0.241 | -0.277 |
| H29 | -0.935 | 1.113 | 1.504 | -1.219 | -3.058 | -1.213 |
| H30 | -1.302 | -1.023 | 2.824 | 0.502 | 0.587 | 3.533 |

C#Cc1cc(C2CC2)n[nH]1

Energy above the relaxed shape: 1.371 eV

| atom | x (Å) | y (Å) | z (Å) | Fx (eV/Å) | Fy (eV/Å) | Fz (eV/Å) |
| --- | --- | --- | --- | --- | --- | --- |
| C1 | 4.321 | 0.016 | 1.685 | -8.138 | 0.221 | -3.453 |
| C2 | 3.206 | 0.101 | 1.130 | 0.676 | -0.493 | 0.986 |
| C3 | 1.799 | 0.098 | 0.598 | 4.509 | 0.839 | 1.109 |
| C4 | 0.702 | -0.612 | 0.886 | -0.328 | -2.396 | 2.129 |
| C5 | -0.231 | -0.103 | 0.020 | -4.142 | -1.902 | -0.612 |
| C6 | -1.633 | -0.582 | -0.154 | -1.615 | 1.412 | 0.485 |
| C7 | -2.345 | -0.557 | -1.510 | -0.553 | 0.679 | 3.372 |
| C8 | -2.698 | 0.583 | -0.435 | -1.423 | -5.785 | -0.194 |
| N9 | 0.174 | 0.843 | -0.767 | 1.872 | 0.988 | -0.098 |
| N10 | 1.457 | 0.961 | -0.355 | 2.454 | 3.411 | -2.757 |
| H11 | 5.244 | 0.075 | 1.957 | 4.979 | 0.163 | 1.664 |
| H12 | 0.621 | -1.427 | 1.636 | -0.074 | 0.884 | -0.860 |
| H13 | -1.956 | -1.317 | 0.602 | 0.165 | 0.379 | -0.680 |
| H14 | -3.041 | -1.372 | -1.685 | 0.045 | 0.411 | -0.087 |
| H15 | -1.756 | -0.198 | -2.280 | 0.941 | 0.353 | -1.565 |
| H16 | -2.341 | 1.504 | -0.652 | 1.109 | 2.551 | -0.510 |
| H17 | -3.735 | 0.486 | -0.014 | 1.425 | 0.185 | -0.246 |
| H18 | 2.131 | 1.663 | -0.838 | -1.901 | -1.900 | 1.316 |

C=C/C=C(\CC#N)C(=O)c1ccc(F)cc1

Energy above the relaxed shape: 4.816 eV

| atom | x (Å) | y (Å) | z (Å) | Fx (eV/Å) | Fy (eV/Å) | Fz (eV/Å) |
| --- | --- | --- | --- | --- | --- | --- |
| C1 | -1.914 | 0.060 | 3.164 | -5.194 | 0.423 | 6.180 |
| C2 | -1.871 | 0.682 | 2.061 | -5.261 | 4.306 | -0.431 |
| C3 | -0.889 | 0.566 | 1.186 | 4.996 | -2.603 | -2.908 |
| C4 | -0.787 | 1.102 | -0.004 | 0.330 | 5.616 | -4.103 |
| C5 | -1.678 | 2.415 | -0.564 | -6.960 | -7.462 | 11.027 |
| C6 | -3.026 | 1.796 | -0.924 | 19.710 | 8.159 | 3.495 |
| N7 | -3.996 | 1.462 | -1.101 | -18.213 | -6.656 | -3.380 |
| C8 | 0.465 | 1.084 | -0.900 | -0.107 | -0.943 | -0.107 |
| O9 | 0.837 | 2.006 | -1.653 | -1.005 | -1.916 | 1.964 |
| C10 | 1.174 | -0.276 | -0.818 | 0.662 | 3.954 | -1.226 |
| C11 | 0.497 | -1.432 | -0.745 | -0.250 | -1.878 | 0.487 |
| C12 | 1.281 | -2.593 | -0.832 | -1.757 | -1.793 | -0.368 |
| C13 | 2.603 | -2.468 | -1.045 | 3.814 | 0.357 | 0.417 |
| F14 | 3.389 | -3.567 | -1.106 | -0.616 | -0.502 | -0.128 |
| C15 | 3.398 | -1.266 | -1.120 | -0.701 | -2.320 | -1.364 |
| C16 | 2.542 | -0.184 | -1.102 | 2.372 | 0.627 | -0.092 |
| H17 | -1.216 | -0.582 | 3.492 | 2.437 | -2.254 | 0.918 |
| H18 | -2.816 | 0.275 | 4.004 | 2.522 | -0.655 | -2.580 |
| H19 | -2.694 | 1.433 | 1.829 | 1.015 | -1.068 | 0.241 |
| H20 | -0.064 | -0.155 | 1.359 | -0.591 | 0.354 | 0.452 |
| H21 | -1.192 | 2.800 | -1.210 | 5.715 | 4.771 | -8.648 |
| H22 | -1.829 | 3.139 | 0.317 | 0.071 | -1.115 | -1.393 |
| H23 | -0.577 | -1.472 | -0.592 | 0.216 | -0.039 | -0.119 |
| H24 | 0.865 | -3.639 | -0.861 | 0.363 | 1.390 | 0.227 |
| H25 | 4.531 | -1.432 | -1.481 | -2.855 | 0.993 | 1.174 |
| H26 | 3.028 | 0.761 | -1.332 | -0.711 | 0.254 | 0.268 |